# Computed enthalpies of homolysis (isolated molecules, 298.15 K, from a machine-learned potential, ±2 kJ/mol)

## C=CSC(C=C)CO

bond	radicals formed	enthalpy of homolysis (kJ/mol)
C-S	C=C[S] + C=C[CH]CO	235
C-C	C=C[CH]SC=C + [CH2]O	292
C-H	C=CS[C](C=C)CO + hydrogen atom, [H]	350
C-S	vinyl radical, [CH]=C + C=CC([S])CO	361
C-H	C=CSC([CH]O)C=C + hydrogen atom, [H]	395
C-O	[CH2]C(C=C)SC=C + hydroxyl radical, [OH]	398
C-C	C=CS[CH]CO + vinyl radical, [CH]=C	399
C-H	C=[C]SC(C=C)CO + hydrogen atom, [H]	436
O-H	C=CSC(C=C)C[O] + hydrogen atom, [H]	448
C-H	C=[C]C(CO)SC=C + hydrogen atom, [H]	455
C-H	[CH]=CC(CO)SC=C + hydrogen atom, [H]	463
C-H	[CH]=CSC(C=C)CO + hydrogen atom, [H]	464

## NC(=O)C1CC(=O)N([N+](=O)[O-])C1

bond	radicals formed	enthalpy of homolysis (kJ/mol)
N-N	NC(=O)C1C[N]C(=O)C1 + O=[N+][O-]	190
C-C	N[C]=O + O=C1C[CH]CN1[N+](=O)[O-]	355
C-H	NC(=O)[C]1CC(=O)N([N+](=O)[O-])C1 + hydrogen atom, [H]	388
C-H	NC(=O)C1[CH]N([N+](=O)[O-])C(=O)C1 + hydrogen atom, [H]	400
C-H	NC(=O)C1[CH]C(=O)N([N+](=O)[O-])C1 + hydrogen atom, [H]	401
C-N	amino radical, [NH2] + O=[C]C1CC(=O)N([N+](=O)[O-])C1	422
N-H	[NH]C(=O)C1CC(=O)N([N+](=O)[O-])C1 + hydrogen atom, [H]	474

## Oc1c[nH]c(C2CC2)n1

bond	radicals formed	enthalpy of homolysis (kJ/mol)
O-H	[O]c1c[nH]c(C2CC2)n1 + hydrogen atom, [H]	337
N-H	OC1=C[N]C(C2CC2)=N1 + hydrogen atom, [H]	344
C-H	Oc1c[nH]c([C]2CC2)n1 + hydrogen atom, [H]	410
C-H	Oc1c[nH]c(C2[CH]C2)n1 + hydrogen atom, [H]	455
C-H	Oc1[c][nH]c(C2CC2)n1 + hydrogen atom, [H]	484
C-O	hydroxyl radical, [OH] + [c]1c[nH]c(C2CC2)n1	490
C-C	Oc1c[nH][c]n1 + [CH]1CC1	504

## COc1[nH]ccc1C(O)(c1ncn[nH]1)C(F)F

bond	radicals formed	enthalpy of homolysis (kJ/mol)
C-O	methyl radical, [CH3] + [O]c1[nH]ccc1C(O)(c1ncn[nH]1)C(F)F	177
C-C	COc1[nH]ccc1[C](O)c1ncn[nH]1 + F[CH]F	290
C-O	COc1[nH]ccc1[C](c1ncn[nH]1)C(F)F + hydroxyl radical, [OH]	325
N-H	COC1=C(C(O)(c2ncn[nH]2)C(F)F)C=C[N]1 + hydrogen atom, [H]	336
C-C	COc1[c]cc[nH]1 + O[C](c1ncn[nH]1)C(F)F	401
C-H	[CH2]Oc1[nH]ccc1C(O)(c1ncn[nH]1)C(F)F + hydrogen atom, [H]	413
C-C	COc1[nH]ccc1[C](O)C(F)F + [c]1ncn[nH]1	414
C-H	COc1[nH]ccc1C(O)([C](F)F)c1ncn[nH]1 + hydrogen atom, [H]	433
C-O	methoxy radical, C[O] + OC(c1[c][nH]cc1)(c1ncn[nH]1)C(F)F	449
O-H	COc1[nH]ccc1C([O])(c1ncn[nH]1)C(F)F + hydrogen atom, [H]	457
N-H	COc1[nH]ccc1C(O)(C1=NC=N[N]1)C(F)F + hydrogen atom, [H]	468
C-H	COc1[nH]ccc1C(O)(c1n[c]n[nH]1)C(F)F + hydrogen atom, [H]	498
C-H	COc1[nH][c]cc1C(O)(c1ncn[nH]1)C(F)F + hydrogen atom, [H]	502
C-H	COc1[nH]c[c]c1C(O)(c1ncn[nH]1)C(F)F + hydrogen atom, [H]	506
C-F	COc1[nH]ccc1C(O)([CH]F)c1ncn[nH]1 + fluorine atom, [F]	508